## Bond strengths of O=C(S)C[N+](=O)[O-] (computed, isolated molecules, 298.15 K, ±1.8 kJ/mol)

bond	radicals formed	bond dissociation enthalpy (kJ/mol)
C-N	[CH2]C(=O)S + O=[N+][O-]	207
C-S	O=[C]C[N+](=O)[O-] + sulfanyl radical, [SH]	308
C-C	O=[C]S + [CH2][N+](=O)[O-]	313
S-H	O=C([S])C[N+](=O)[O-] + hydrogen atom, [H]	369
C-H	O=C(S)[CH][N+](=O)[O-] + hydrogen atom, [H]	407